**Reaction enthalpies from bond strengths (calculated, gas phase, 298.15 K, bond dissociation enthalpies in kJ/mol, from a machine-learned potential, ±2 kJ/mol)**

CC(=O)C=C(O)CC#N + [H][H] → C + N#CCC(O)=CC=O
Broken: C-C in CC(=O)C=C(O)CC#N 378, H-H in [H][H] 435
Formed: C-H in C 438, C-H in N#CCC(O)=CC=O 395
ΔH = 813 - 833 = -20 kJ/mol